Computed bond lengths and angles (isolated molecules, atoms numbered as in the SMILES, hydrogens last):

C#C[C@]12CCC[C@]13CCCC[C@H]3CCCCN2

bond,length (Å)
C1#C2,1.207
C2-C3,1.476
C3-C4,1.556
C4-C5,1.539
C5-C6,1.527
C6-C7,1.536
C7-C8,1.544
C8-C9,1.520
C9-C10,1.519
C10-C11,1.519
C11-C12,1.540
C12-C13,1.552
C13-C14,1.530
C14-C15,1.522
C15-C16,1.520
C16-N17,1.474
C7-C3,1.575
N17-C3,1.471
C12-C7,1.550

angle,value (degrees)
C1-C2-C3,176.8
C2-C3-C4,109.2
C2-C3-C7,113.5
C2-C3-N17,110.5
C4-C3-C7,103.2
C4-C3-N17,108.2
C7-C3-N17,111.8
C3-C4-C5,107.6
C4-C5-C6,104.9
C5-C6-C7,105.4
C6-C7-C8,110.2
C6-C7-C3,101.4
C6-C7-C12,113.1
C8-C7-C3,106.8

C#C[C@]12CCC[C@H]1[C@@H](O[C@]1(OCC)C[C@H]3SCS[C@@H]3CN1)C2

bond,length (Å)
C1#C2,1.207
C2-C3,1.451
C3-C4,1.533
C4-C5,1.529
C5-C6,1.531
C6-C7,1.527
C7-C8,1.547
C8-O9,1.411
O9-C10,1.429
C10-O11,1.395
O11-C12,1.425
C12-C13,1.509
C10-C14,1.530
C14-C15,1.520
C15-S16,1.804
S16-C17,1.807
C17-S18,1.831
S18-C19,1.810
C19-C20,1.521
C20-N21,1.457
C8-C22,1.538
C7-C3,1.577
N21-C10,1.433
C22-C3,1.559
C19-C15,1.519

angle,value (degrees)
C1-C2-C3,179.6
C2-C3-C4,114.4
C2-C3-C7,116.7
C2-C3-C22,114.7
C4-C3-C7,105.7
C4-C3-C22,113.6
C7-C3-C22,89.0
C3-C4-C5,104.0
C4-C5-C6,103.5
C5-C6-C7,105.4
C6-C7-C8,116.4
C6-C7-C3,105.5
C8-C7-C3,89.1
C7-C8-O9,115.3

C#C[C@]12CCCC[C@@]1(CN)SCNC2

bond,length (Å)
C1#C2,1.206
C2-C3,1.468
C3-C4,1.548
C4-C5,1.525
C5-C6,1.523
C6-C7,1.527
C7-C8,1.534
C8-C9,1.548
C9-N10,1.453
C8-S11,1.833
S11-C12,1.824
C12-N13,1.438
N13-C14,1.449
C8-C3,1.562
C14-C3,1.553

angle,value (degrees)
C1-C2-C3,176.4
C2-C3-C4,108.1
C2-C3-C8,111.2
C2-C3-C14,106.6
C4-C3-C8,110.3
C4-C3-C14,108.1
C8-C3-C14,112.3
C3-C4-C5,113.5
C4-C5-C6,111.1
C5-C6-C7,110.8
C6-C7-C8,113.0
C7-C8-C9,111.2
C7-C8-S11,110.0
C7-C8-C3,110.2

C#C[C@]12CCCC[C@]1(SC1CCCCCC1)CC[C@H]1CCCN[C@@H]12

bond,length (Å)
C1#C2,1.206
C2-C3,1.474
C3-C4,1.541
C4-C5,1.528
C5-C6,1.526
C6-C7,1.527
C7-C8,1.539
C8-S9,1.858
S9-C10,1.830
C10-C11,1.538
C11-C12,1.530
C12-C13,1.530
C13-C14,1.530
C14-C15,1.528
C15-C16,1.528
C8-C17,1.529
C17-C18,1.528
C18-C19,1.529
C19-C20,1.526
C20-C21,1.523
C21-C22,1.518
C22-N23,1.459
N23-C24,1.458
C8-C3,1.571
C16-C10,1.531
C24-C19,1.532
C24-C3,1.542

angle,value (degrees)
C1-C2-C3,178.4
C2-C3-C4,107.4
C2-C3-C8,109.0
C2-C3-C24,109.0
C4-C3-C8,110.2
C4-C3-C24,112.7
C8-C3-C24,108.4
C3-C4-C5,111.9
C4-C5-C6,112.4
C5-C6-C7,111.3
C6-C7-C8,113.1
C7-C8-S9,102.4
C7-C8-C17,109.5
C7-C8-C3,108.7

C#C[C@]12CCCC[C@@]1(SC1CCCCCC1)CC[C@H]1CCCN[C@H]12

bond,length (Å)
C1#C2,1.207
C2-C3,1.475
C3-C4,1.540
C4-C5,1.535
C5-C6,1.535
C6-C7,1.520
C7-C8,1.551
C8-S9,1.842
S9-C10,1.826
C10-C11,1.533
C11-C12,1.530
C12-C13,1.530
C13-C14,1.528
C14-C15,1.525
C15-C16,1.530
C8-C17,1.537
C17-C18,1.517
C18-C19,1.522
C19-C20,1.529
C20-C21,1.544
C21-C22,1.521
C22-N23,1.456
N23-C24,1.467
C8-C3,1.573
C16-C10,1.533
C24-C19,1.529
C24-C3,1.571

angle,value (degrees)
C1-C2-C3,174.3
C2-C3-C4,107.5
C2-C3-C8,112.7
C2-C3-C24,103.0
C4-C3-C8,106.8
C4-C3-C24,114.1
C8-C3-C24,112.6
C3-C4-C5,111.3
C4-C5-C6,111.7
C5-C6-C7,110.3
C6-C7-C8,113.7
C7-C8-S9,110.0
C7-C8-C17,107.7
C7-C8-C3,110.7

C#C[C@]12CCCC[C@@]13CCCO[C@H]3C2

bond,length (Å)
C1#C2,1.207
C2-C3,1.471
C3-C4,1.522
C4-C5,1.544
C5-C6,1.545
C6-C7,1.548
C7-C8,1.516
C8-C9,1.543
C9-C10,1.525
C10-C11,1.514
C11-O12,1.417
O12-C13,1.400
C13-C14,1.563
C8-C3,1.558
C14-C3,1.560
C13-C8,1.553

angle,value (degrees)
C1-C2-C3,176.8
C2-C3-C4,108.3
C2-C3-C8,111.7
C2-C3-C14,105.8
C4-C3-C8,110.2
C4-C3-C14,131.2
C8-C3-C14,87.7
C3-C4-C5,105.8
C4-C5-C6,115.9
C5-C6-C7,116.3
C6-C7-C8,107.5
C7-C8-C9,110.4
C7-C8-C3,110.4
C7-C8-C13,127.9